## Calculated vibrations (isolated molecules, harmonic)

### ON[C@@H]1CCC[C@H]1/C(=C\Cl)C(F)(F)F, C8H11ClF3NO

Frequencies (harmonic, cm-1): 25, 57, 69, 120, 130, 140, 164, 208, 243, 264, 300, 318, 327, 340, 394, 422, 514, 527, 545, 612, 615, 669, 689, 806, 818, 856, 860, 874, 907, 933, 960, 975, 1028, 1042, 1067, 1108, 1120, 1164, 1168, 1191, 1212, 1215, 1266, 1288, 1300, 1318, 1332, 1343, 1354, 1360, 1380, 1392, 1421, 1484, 1497, 1501, 1514, 1678, 3051, 3053, 3061, 3062, 3074, 3100, 3112, 3122, 3242, 3483, 3823
Zero-point energy: 506 kJ/mol
Entropy at 298.15 K (vibrations below 60 cm^-1 counted as 60): 488.9 J/(mol K)
Rotational constants (GHz): 0.630, 0.570, 0.396

### ON[C@@H]1CCC[C@@H]2[C@H]1c1scnc1[C@@H]2Oc1cncc2nn[nH]c12, C15H16N6O2S

Frequencies (harmonic, cm-1): 26, 37, 63, 70, 100, 110, 131, 136, 152, 183, 201, 216, 231, 266, 286, 292, 336, 337, 347, 398, 435, 452, 459, 498, 512, 533, 562, 589, 606, 614, 636, 639, 673, 677, 695, 708, 761, 781, 797, 814, 818, 839, 850, 881, 884, 898, 905, 916, 929, 957, 979, 983, 1009, 1029, 1035, 1043, 1054, 1076, 1083, 1100, 1115, 1122, 1155, 1166, 1186, 1214, 1241, 1251, 1254, 1259, 1283, 1290, 1302, 1308, 1317, 1330, 1333, 1350, 1365, 1369, 1372, 1381, 1386, 1398, 1404, 1410, 1416, 1437, 1447, 1480, 1487, 1491, 1499, 1506, 1512, 1564, 1632, 1664, 2982, 3016, 3030, 3033, 3035, 3046, 3072, 3079, 3094, 3110, 3184, 3192, 3234, 3370, 3469, 3836
Zero-point energy: 826 kJ/mol
Entropy at 298.15 K (vibrations below 60 cm^-1 counted as 60): 589.4 J/(mol K)
Rotational constants (GHz): 0.416, 0.141, 0.117